**(NaF)4 clusters (from a machine-learned potential, ±0.5 kcal/mol), calculated**

isomer  shape  neighbours per atom  relative energy (kcal/mol)
A       round  3.0                  0
B       flat   2.5                  18
C       flat   2.0                  22
D       long   2.8                  27
E       long   2.5                  28

Isomer A (Å):
F (-0.09, -0.89, -0.42); Na (0.42, 0.54, 1.10); Na (1.12, 0.25, -1.78); F (1.69, 1.64, -0.25); F (-1.28, 1.77, 0.62); Na (-0.03, 2.81, -0.78); F (-0.55, 1.46, -2.38); Na (-1.74, 0.38, -0.95)

Neighbours:
F: 4 with 3 Na
Na: 4 with 3 F

Isomer B (Å):
atom,x,y,z
Na,-0.644,-1.065,1.092
F,-0.018,-2.980,1.651
F,-3.951,1.958,-0.469
Na,-1.870,-3.709,1.240
F,-1.269,0.875,0.536
Na,-3.325,0.041,0.087
F,-2.698,-1.902,0.640
Na,-2.097,2.684,-0.058

Neighbours:
F: 2 with 2 Na, 2 with 3 Na
Na: 2 with 3 F, 2 with 2 F

Isomer C (Å):
atom,x,y,z
Na,2.641,-0.021,-0.031
F,1.931,1.898,-0.017
Na,0.017,2.618,0.003
F,-1.903,1.914,0.001
Na,-2.646,0.007,0.004
F,-1.932,-1.910,0.035
Na,-0.018,-2.630,0.028
F,1.902,-1.928,-0.004

Neighbours:
F: 4 with 2 Na
Na: 4 with 2 F